Computed conformers (gas phase, atoms numbered as in the SMILES, hydrogens last, machine-learned potential, ±0.4 kJ/mol)

CC(C)(C)C/C=C/C(=O)CBr:

conformer: shape | relative energy (kJ/mol)
1: C1-C2-C5-C6 -60°; C2-C5-C6-C7 -115°; C6-C7-C8-O9 176°; C7-C8-C10-Br11 -72° | 0.0
2: C1-C2-C5-C6 -58°; C2-C5-C6-C7 -111°; C6-C7-C8-O9 2°; C7-C8-C10-Br11 62° | 1.4
3: C1-C2-C5-C6 180°; C2-C5-C6-C7 118°; C6-C7-C8-O9 0°; C7-C8-C10-Br11 63° | 2.0
4: C1-C2-C5-C6 57°; C2-C5-C6-C7 115°; C6-C7-C8-O9 178°; C7-C8-C10-Br11 -74° | 2.6
5: C1-C2-C5-C6 179°; C2-C5-C6-C7 -116°; C6-C7-C8-O9 -179°; C7-C8-C10-Br11 180° | 8.7

CC(C)(C)C/C=C\C(=O)CBr:

1: C1-C2-C5-C6 66°; C2-C5-C6-C7 -100°; C6-C7-C8-O9 -4°; C7-C8-C10-Br11 -68° | 0.0
2: C1-C2-C5-C6 -178°; C2-C5-C6-C7 -105°; C6-C7-C8-O9 10°; C7-C8-C10-Br11 -68° | 0.1
3: C1-C2-C5-C6 57°; C2-C5-C6-C7 107°; C6-C7-C8-O9 -11°; C7-C8-C10-Br11 -62° | 0.4
4: C1-C2-C5-C6 -64°; C2-C5-C6-C7 -147°; C6-C7-C8-O9 -12°; C7-C8-C10-Br11 68° | 3.8

CC(C)(C)C/C=C/C(=O)CC#N:

1: C1-C2-C5-C6 -61°; C2-C5-C6-C7 114°; C6-C7-C8-O9 -175°; C7-C8-C10-C11 58° | 0.0
2: C1-C2-C5-C6 62°; C2-C5-C6-C7 -115°; C6-C7-C8-O9 -176°; C7-C8-C10-C11 61° | 3.6
3: C1-C2-C5-C6 58°; C2-C5-C6-C7 111°; C6-C7-C8-O9 -4°; C7-C8-C10-C11 -42° | 3.7
4: C1-C2-C5-C6 -180°; C2-C5-C6-C7 120°; C6-C7-C8-O9 2°; C7-C8-C10-C11 40° | 4.1

CC(C)(C)C/C=C\C(=O)CC#N:

1: C1-C2-C5-C6 -176°; C2-C5-C6-C7 -105°; C6-C7-C8-O9 8°; C7-C8-C10-C11 -48° | 0.0
2: C1-C2-C5-C6 -176°; C2-C5-C6-C7 -107°; C6-C7-C8-O9 12°; C7-C8-C10-C11 43° | 0.2
3: C1-C2-C5-C6 65°; C2-C5-C6-C7 149°; C6-C7-C8-O9 13°; C7-C8-C10-C11 41° | 2.9

CC(C)(C)C/C=C/C(=O)CC(=O)O:

1: C1-C2-C5-C6 -61°; C2-C5-C6-C7 -116°; C6-C7-C8-O9 172°; C7-C8-C10-C11 -61°; C8-C10-C11-O12 118° | 0.0
2: C1-C2-C5-C6 -60°; C2-C5-C6-C7 -116°; C6-C7-C8-O9 -179°; C7-C8-C10-C11 179°; C8-C10-C11-O12 -179°; hydrogen bond O13-H···O9 1.70 Å | 0.0
3: C1-C2-C5-C6 -180°; C2-C5-C6-C7 -116°; C6-C7-C8-O9 177°; C7-C8-C10-C11 -165°; C8-C10-C11-O12 164°; hydrogen bond O13-H···O9 1.71 Å | 0.1
4: C1-C2-C5-C6 -60°; C2-C5-C6-C7 -116°; C6-C7-C8-O9 0°; C7-C8-C10-C11 -179°; C8-C10-C11-O12 180°; hydrogen bond O13-H···O9 1.71 Å | 0.6
5: C1-C2-C5-C6 63°; C2-C5-C6-C7 -117°; C6-C7-C8-O9 -1°; C7-C8-C10-C11 169°; C8-C10-C11-O12 -169°; hydrogen bond O13-H···O9 1.71 Å | 0.7

CC(C)(C)C/C=C\C(=O)CC(=O)O:

1: C1-C2-C5-C6 65°; C2-C5-C6-C7 -105°; C6-C7-C8-O9 9°; C7-C8-C10-C11 -176°; C8-C10-C11-O12 176°; hydrogen bond O13-H···O9 1.71 Å | 0.0
2: C1-C2-C5-C6 -59°; C2-C5-C6-C7 -108°; C6-C7-C8-O9 13°; C7-C8-C10-C11 179°; C8-C10-C11-O12 -179°; hydrogen bond O13-H···O9 1.71 Å | 0.1
3: C1-C2-C5-C6 -176°; C2-C5-C6-C7 -103°; C6-C7-C8-O9 3°; C7-C8-C10-C11 -70°; C8-C10-C11-O12 4° | 4.4
4: C1-C2-C5-C6 64°; C2-C5-C6-C7 -106°; C6-C7-C8-O9 13°; C7-C8-C10-C11 -68°; C8-C10-C11-O12 4° | 4.5